Conformers (calculated, isolated molecules, atoms numbered as in the SMILES, hydrogens last, ±0.004 eV)

CNC(=O)OCO:

conformer	shape	energy above the lowest (eV)
1	C1-N2-C3-O4 -7°; N2-C3-O5-C6 177°; C3-O5-C6-O7 68°; O5-C6-O7-H14 -72°; hydrogen bond O7-H···O4 2.17 Å	0.000
2	C1-N2-C3-O4 176°; N2-C3-O5-C6 -178°; C3-O5-C6-O7 -67°; O5-C6-O7-H14 71°; hydrogen bond O7-H···O4 2.15 Å	0.049
3	C1-N2-C3-O4 -9°; N2-C3-O5-C6 179°; C3-O5-C6-O7 180°; O5-C6-O7-H14 70°	0.196
4	C1-N2-C3-O4 5°; N2-C3-O5-C6 -179°; C3-O5-C6-O7 -150°; O5-C6-O7-H14 73°	0.209

CO/C(C)=C\C=O:

conformer	shape	energy above the lowest (eV)
1	C1-O2-C3-C4 -21°; C3-C5-C6-O7 179°	0.000
2	C1-O2-C3-C4 159°; C3-C5-C6-O7 -18°	0.055

C=C[C@H](N/C=C/C1CC1)c1ccc(N)cc1:

conformer	shape	energy above the lowest (eV)
1	C1-C2-C3-N4 -118°; C2-C3-N4-C5 163°; C3-N4-C5-C6 14°; C5-C6-C7-C8 103°; C2-C3-C10-C11 -82°	0.000
2	C1-C2-C3-N4 -134°; C2-C3-N4-C5 78°; C3-N4-C5-C6 -13°; C5-C6-C7-C8 -147°; C2-C3-C10-C11 -105°	0.021
3	C1-C2-C3-N4 -123°; C2-C3-N4-C5 67°; C3-N4-C5-C6 142°; C5-C6-C7-C8 -142°; C2-C3-C10-C11 79°	0.032
4	C1-C2-C3-N4 -119°; C2-C3-N4-C5 176°; C3-N4-C5-C6 -142°; C5-C6-C7-C8 -101°; C2-C3-C10-C11 -97°	0.033
5	C1-C2-C3-N4 11°; C2-C3-N4-C5 179°; C3-N4-C5-C6 -141°; C5-C6-C7-C8 -103°; C2-C3-C10-C11 -113°	0.043

C=C[C@H](N/C=C\C1CC1)c1ccc(N)cc1:

conformer	shape	energy above the lowest (eV)
1	C1-C2-C3-N4 -123°; C2-C3-N4-C5 64°; C3-N4-C5-C6 149°; C5-C6-C7-C8 -63°; C2-C3-C10-C11 -98°	0.000
2	C1-C2-C3-N4 9°; C2-C3-N4-C5 79°; C3-N4-C5-C6 152°; C5-C6-C7-C8 -131°; C2-C3-C10-C11 -129°	0.004
3	C1-C2-C3-N4 10°; C2-C3-N4-C5 76°; C3-N4-C5-C6 151°; C5-C6-C7-C8 -64°; C2-C3-C10-C11 59°	0.004
4	C1-C2-C3-N4 11°; C2-C3-N4-C5 180°; C3-N4-C5-C6 -146°; C5-C6-C7-C8 61°; C2-C3-C10-C11 -115°	0.007
5	C1-C2-C3-N4 -119°; C2-C3-N4-C5 176°; C3-N4-C5-C6 -150°; C5-C6-C7-C8 -124°; C2-C3-C10-C11 -98°	0.013